# Electron affinities of radicals (calculated, gas phase, 298.15 K, from a machine-learned potential, ±2 kJ/mol)

| radical | anion | electron affinity (kJ/mol) |
| --- | --- | --- |
| CC(C)(C)C=NC(=O)[CH]CC#N | CC(C)(C)C=NC(=O)[CH-]CC#N | 247 |
| CC(C)(C)[CH]C(=O)N=C[N+](=O)[O-] | CC(C)(C)[CH-]C(=O)N=C[N+](=O)[O-] | 280 |
| CC(C)C=NC(=O)[CH]C(F)(F)F | CC(C)C=NC(=O)[CH-]C(F)(F)F | 280 |
| CC(C)C=NC(=O)[CH]C(F)F | CC(C)C=NC(=O)[CH-]C(F)F | 265 |
| CC(C)C=NC(=O)[CH]N(C)C | CC(C)C=NC(=O)[CH-]N(C)C | 128 |
| CC(C)C=NC(=O)[CH]c1ccc([N+](=O)[O-])cc1 | CC(C)C=NC(=O)[CH-]c1ccc([N+](=O)[O-])cc1 | 283 |
| CC(C)[CH]C(=O)N=CC#N | CC(C)[CH-]C(=O)N=CC#N | 265 |
| CC=NC(=O)[CH]CC | CC=NC(=O)[CH-]CC | 184 |
| [CH2]C(=O)N=CC | [CH2-]C(=O)N=CC | 192 |
| CCC(=O)N=C[NH] | CCC(=O)N=C[NH-] | 308 |
| CCC=NC(=O)[CH]C#N | CCC=NC(=O)[CH-]C#N | 285 |